## Conformers (calculated, isolated molecules, atoms numbered as in the SMILES, hydrogens last, from a machine-learned potential, ±0.004 eV)

### C#CCc1ccc(C)o1

conformer,shape,ΔE (eV)
1,C2-C3-C4-C5 -1°,0.000
2,C2-C3-C4-C5 -112°,0.035
3,C2-C3-C4-C5 -64°,0.077

### O=[N+]([O-])[C@@H]1CC[C@@H](CCO)[C@@H]1NO

conformer,shape,ΔE (eV)
1,O1-N2-C4-C5 -93°; C6-C7-C8-C9 -172°; C7-C8-C9-O10 -67°; C8-C9-O10-H24 69°; C7-C11-N12-O13 -173°; hydrogen bond N12-H···O3 2.21 Å,0.000
2,O1-N2-C4-C5 31°; C6-C7-C8-C9 -167°; C7-C8-C9-O10 -75°; C8-C9-O10-H24 -175°; C7-C11-N12-O13 176°; hydrogen bond N12-H···O10 1.99 Å,0.044
3,O1-N2-C4-C5 30°; C6-C7-C8-C9 -59°; C7-C8-C9-O10 -56°; C8-C9-O10-H24 -65°; C7-C11-N12-O13 172°; hydrogen bond O13-H···O3 2.29 Å,0.121
4,O1-N2-C4-C5 30°; C6-C7-C8-C9 -64°; C7-C8-C9-O10 -176°; C8-C9-O10-H24 -65°; C7-C11-N12-O13 173°,0.133
5,O1-N2-C4-C5 32°; C6-C7-C8-C9 -171°; C7-C8-C9-O10 -78°; C8-C9-O10-H24 56°; C7-C11-N12-O13 -58°,0.148

### O=[N+]([O-])[C@@H]1CC[C@@H](CCO)[C@H]1NO

conformer,shape,ΔE (eV)
1,O1-N2-C4-C5 6°; C6-C7-C8-C9 -156°; C7-C8-C9-O10 -70°; C8-C9-O10-H24 58°; C7-C11-N12-O13 82°; hydrogen bond O13-H···O10 1.93 Å,0.000
2,O1-N2-C4-C5 -111°; C6-C7-C8-C9 -165°; C7-C8-C9-O10 -65°; C8-C9-O10-H24 178°; C7-C11-N12-O13 52°; hydrogen bond N12-H···O10 2.11 Å,0.059
3,O1-N2-C4-C5 -112°; C6-C7-C8-C9 179°; C7-C8-C9-O10 -74°; C8-C9-O10-H24 6°; C7-C11-N12-O13 171°,0.127
4,O1-N2-C4-C5 54°; C6-C7-C8-C9 -149°; C7-C8-C9-O10 -57°; C8-C9-O10-H24 -54°; C7-C11-N12-O13 67°; hydrogen bond O10-H···O13 1.97 Å,0.156
5,O1-N2-C4-C5 -119°; C6-C7-C8-C9 48°; C7-C8-C9-O10 65°; C8-C9-O10-H24 170°; C7-C11-N12-O13 -56°; hydrogen bond N12-H···O10 2.16 Å,0.166

### O=[N+]([O-])[C@@H]1CC[C@H](CCO)[C@@H]1NO

conformer,shape,ΔE (eV)
1,O1-N2-C4-C5 78°; C6-C7-C8-C9 155°; C7-C8-C9-O10 48°; C8-C9-O10-H24 31°; C7-C11-N12-O13 -178°; hydrogen bond N12-H···O1 2.10 Å,0.000
2,O1-N2-C4-C5 18°; C6-C7-C8-C9 156°; C7-C8-C9-O10 74°; C8-C9-O10-H24 19°; C7-C11-N12-O13 84°; hydrogen bond O13-H···O10 1.88 Å,0.022
3,O1-N2-C4-C5 -157°; C6-C7-C8-C9 124°; C7-C8-C9-O10 65°; C8-C9-O10-H24 -177°; C7-C11-N12-O13 72°; hydrogen bond O13-H···O10 1.91 Å,0.031
4,O1-N2-C4-C5 30°; C6-C7-C8-C9 175°; C7-C8-C9-O10 -58°; C8-C9-O10-H24 -176°; C7-C11-N12-O13 -47°; hydrogen bond O13-H···O1 2.28 Å,0.038
5,O1-N2-C4-C5 -40°; C6-C7-C8-C9 167°; C7-C8-C9-O10 56°; C8-C9-O10-H24 39°; C7-C11-N12-O13 84°; hydrogen bond O10-H···O13 1.97 Å; hydrogen bond N12-H···O3 2.14 Å,0.060

### O=[N+]([O-])[C@@H]1CC[C@H](CCO)[C@H]1NO

conformer,shape,ΔE (eV)
1,O1-N2-C4-C5 9°; C6-C7-C8-C9 171°; C7-C8-C9-O10 74°; C8-C9-O10-H24 -63°; C7-C11-N12-O13 71°,0.000
2,O1-N2-C4-C5 -168°; C6-C7-C8-C9 -179°; C7-C8-C9-O10 -50°; C8-C9-O10-H24 -167°; C7-C11-N12-O13 61°; hydrogen bond O13-H···O10 2.04 Å,0.010
3,O1-N2-C4-C5 -95°; C6-C7-C8-C9 -176°; C7-C8-C9-O10 -53°; C8-C9-O10-H24 -170°; C7-C11-N12-O13 -162°,0.068
4,O1-N2-C4-C5 -96°; C6-C7-C8-C9 -172°; C7-C8-C9-O10 -52°; C8-C9-O10-H24 78°; C7-C11-N12-O13 177°,0.080
5,O1-N2-C4-C5 -115°; C6-C7-C8-C9 169°; C7-C8-C9-O10 73°; C8-C9-O10-H24 172°; C7-C11-N12-O13 51°; hydrogen bond N12-H···O10 2.02 Å,0.102

### CC(=O)[C@@H]1NC[C@@H]2C[C@@H](C#N)CC[C@H]2[C@@H]1C(C)C

conformer,shape,ΔE (eV)
1,C1-C2-C4-N5 -175°; C14-C15-C16-C17 -66°,0.000
2,C1-C2-C4-N5 -16°; C14-C15-C16-C17 70°,0.087
3,C1-C2-C4-N5 -100°; C14-C15-C16-C17 174°,0.101
4,C1-C2-C4-N5 -87°; C14-C15-C16-C17 178°,0.105
5,C1-C2-C4-N5 11°; C14-C15-C16-C17 162°,0.154